Computed geometry (gas phase, Å, at the energy minimum)

C[P@@](CC(C)(C)C)c1cccc2ncncc12, C14H19N2P

36
C[P@@](CC(C)(C)C)c1cccc2ncncc12 C14H19N2P
C 0.2105 1.7653 1.6619
H 1.4652 -2.9220 -0.9937
H 2.3872 -1.0488 -2.2458
C -0.4509 0.5997 2.1183
H 0.8377 2.3083 -1.6437
C 0.8647 -2.7038 -0.1123
H -0.7474 -2.7673 1.8055
C -0.3524 0.6629 -3.4674
C -2.0391 -0.3115 3.7383
P 0.9715 -0.9013 0.2072
C -0.0859 -0.2456 -1.1764
H 2.1026 -0.4231 -3.8676
H -0.7830 -1.0344 -1.4766
H 1.0585 -1.6936 -3.2245
H 0.9623 1.6950 0.8832
C 1.4876 1.5183 -2.0245
H -1.1417 4.0210 3.5295
C 1.6093 -0.7872 -2.9656
C 0.6755 0.2816 -2.4033
C -0.9464 3.0305 3.1415
H -0.6896 0.5663 -0.7630
H 1.2888 -3.2556 0.7254
H -0.9350 -0.2065 -3.7756
H -2.7302 -0.1351 4.5492
N -1.6115 2.0396 3.6803
N -0.0208 2.9630 2.1495
H 2.2287 1.2830 -1.2596
H -2.2957 -2.4206 3.6672
C -1.3656 0.7976 3.1761
C -1.7924 -1.5628 3.2430
C -0.8943 -1.7601 2.1669
H 0.1416 1.0712 -4.3503
H -1.0432 1.4166 -3.0866
H 2.0151 1.9085 -2.8957
H -0.1565 -3.0410 -0.2932
C -0.2252 -0.7078 1.5822

Rotational constants (GHz): 0.692, 0.295, 0.230

COCSSCc1ccco1, C7H10O2S2

21
COCSSCc1ccco1 C7H10O2S2
H 1.4711 0.5422 1.7047
O -1.9478 -0.5299 -0.4601
H -0.8291 -2.0018 -2.3525
H -0.2257 -2.5647 1.4266
C -0.9058 -1.8406 1.0146
S 0.9851 -0.5441 -1.9931
C 1.6336 2.7623 -0.6673
C -0.1939 -1.8511 -1.4788
C 1.3373 0.8706 0.6764
C -2.4836 -0.2905 0.7674
S 2.1822 -0.3855 -0.3617
C -1.8884 -1.0629 1.7079
H 0.5656 2.7569 -0.9017
H 1.9891 3.7846 -0.5884
C -0.9860 -1.4810 -0.2930
H 0.3653 -2.7620 -1.2822
H 2.1725 2.2484 -1.4652
O 1.8748 2.1488 0.5850
H -2.1204 -1.0802 2.7575
H -3.2742 0.4356 0.8001
H 0.2786 0.8448 0.4039

Rotational constants (GHz): 1.162, 0.634, 0.521

NC[C@@H]1N[C@H]1C(=O)O, C4H8N2O2

16
NC[C@@H]1N[C@H]1C(=O)O C4H8N2O2
N -0.9907 -0.6881 -0.6245
H 2.3295 -0.1054 -0.2225
O -1.3276 1.6493 2.1618
H -0.4898 1.3837 -0.2091
H 2.0237 0.5748 -2.4953
C -1.3455 0.4374 1.5825
H -1.7764 1.5522 3.0112
C 1.5087 -0.4866 -0.8315
H 0.4245 -1.3636 0.8758
H 0.4537 0.1284 -2.4490
O -1.8571 -0.5297 2.0916
C -0.6646 0.4332 0.2685
H -1.6202 -1.3042 -0.1180
N 1.2236 0.4717 -1.8887
H 1.8065 -1.4762 -1.1994
C 0.3016 -0.6769 0.0468

Rotational constants (GHz): 4.676, 1.186, 1.078

COCC[C@@H](S)CC=O, C6H12O2S

21
COCC[C@@H](S)CC=O C6H12O2S
H -1.5731 -0.2532 1.3219
H -0.3240 1.9164 -1.4629
H -0.2347 -2.4507 1.3605
C -1.3285 -0.8314 0.4322
H -3.6367 -1.2292 -0.0140
H 2.1211 1.8791 0.3575
H -0.2093 1.6629 0.2899
H 0.3858 -1.9938 -0.2200
H 2.0482 2.3261 -1.3653
C 1.0055 -0.7695 1.4083
C -1.2436 0.0938 -0.7790
O 1.0968 0.5571 -0.8610
H -1.0745 -0.5009 -1.6787
S -2.6303 -2.0853 0.1959
C 2.1370 1.4910 -0.6648
C -0.1721 1.1612 -0.6839
H 3.0756 0.9740 -0.8424
H -2.2073 0.5925 -0.9004
H 2.0457 -1.1091 1.2721
O 0.7570 0.1657 2.1317
C -0.0383 -1.5967 0.7023

Rotational constants (GHz): 2.265, 0.856, 0.698

C=CC[C@@H](C=C)OC/C=C/[N+](=O)[O-], C9H13NO3

26
C=CC[C@@H](C=C)OC/C=C/[N+](=O)[O-] C9H13NO3
C 0.8309 -1.0637 -3.4081
C -2.1969 1.9711 -1.2508
C -0.2137 -0.3551 2.6956
H -3.1885 1.8456 -1.6612
C 0.5401 -1.4378 2.5633
C 1.1269 0.7308 -1.6927
H 0.7892 -2.1061 -3.6888
H 0.6948 -0.3309 -4.1931
H -1.5237 0.6718 1.3900
H 1.0234 1.4013 -2.5469
O 0.1704 -2.0934 4.7515
N 0.7172 -2.3452 3.6873
C 1.0482 -0.6938 -2.1472
C -0.4482 0.6151 1.5943
H 2.1002 0.9173 -1.2337
H 1.0690 -1.7501 1.6810
H -1.9296 2.9566 -0.8902
O 0.2671 0.2246 0.4507
H -0.1340 1.6151 1.9224
H -1.6071 -0.0218 -1.5641
H 1.1788 -1.4508 -1.3835
H -0.6889 -0.1634 3.6485
H 0.2198 2.1306 -0.3373
O 1.4236 -3.3232 3.4753
C -1.3306 0.9610 -1.2002
C 0.0616 1.0945 -0.6620

Rotational constants (GHz): 1.254, 0.346, 0.288

C=CC[C@@H](C=C)OC/C=C\[N+](=O)[O-], C9H13NO3

26
C=CC[C@@H](C=C)OC/C=C\[N+](=O)[O-] C9H13NO3
O 0.0729 3.5585 4.5202
C -1.0600 1.9619 3.3632
N 0.0907 2.8222 3.5422
H 1.1334 1.9590 -2.8228
H -0.6662 -2.5473 -0.4061
C 0.8375 -3.5805 -2.2835
H 2.1177 0.9029 -1.6692
H 0.3109 -1.8003 -3.2392
C 1.1539 1.1741 -2.0808
H -0.9211 0.8427 -2.0973
C -0.5896 -1.8281 -1.2216
H 0.7712 -4.2050 -1.4020
C 0.2209 -2.4012 -2.3414
H 1.4173 -3.9539 -3.1149
C 0.0420 0.5582 -1.6853
C 0.0092 -0.5411 -0.6668
H -1.7923 2.1000 4.1393
O 0.9994 2.7656 2.7212
C -0.2216 0.8403 1.2327
H 0.7506 0.5187 1.6201
H -0.0428 1.7487 0.6517
O -0.8067 -0.1755 0.4423
H -1.6045 -1.6037 -1.5606
H -2.0796 0.5150 2.3238
H 1.0301 -0.7380 -0.3152
C -1.1733 1.1067 2.3502

Rotational constants (GHz): 1.908, 0.285, 0.265